Isomers (calculated, isolated molecules, 298.15 K):

C7H14NOP (±0.8 kJ/mol):

isomer: relative enthalpy (kJ/mol)
CC(=O)C[C@H]1N[C@@H]1P(C)C: 0
CC(=O)C[C@H]1N[C@H]1P(C)C: 7

C8H14S (±0.8 kJ/mol):

C=CCS/C=C\C(C)C: 0
C=CCS/C=C/C(C)C: 2

C11H20O (±0.9 kJ/mol):

CC(=O)C[C@H]1CC[C@@H](C(C)C)C1: 0
CC(=O)C[C@H]1CC[C@H](C(C)C)C1: 1

C13H17NO2 (±3 kJ/mol):

CC(C)C(=O)CCC(=O)c1ccc(N)cc1: 0
CC(=O)N1CCO[C@H](Cc2ccccc2)C1: 31
C=CC[C@H](C)OC(=O)Cc1ccc(N)cc1: 38
CN(C)[C@H]1C(=O)OC[C@@H]1Cc1ccccc1: 60
CN(/C=C/CC(=O)O)CCc1ccccc1: 62
COc1ccc(COC(=N)CC2CC2)cc1: 192
COc1ccc([C@H](C=O)/C=C/N(C)C)cc1: 202
C=C[C@H](OC/C=C/CO)c1ccc(N)cc1: 203
C=C[C@H](OC/C=C\CCO)c1ccncc1: 232
CO/C(COc1ccccc1)=N/CC1CC1: 234
C=C(CO/C=C\CN)c1ccc(OC)cc1: 238
COc1ccc(C[C@H](N=O)C2CCC2)cc1: 366

C9H12O4 (±1 kJ/mol):

CO[C@](O)(Cc1ccco1)[C@H]1CO1: 0
CO[C@](O)(Cc1ccco1)[C@@H]1CO1: 5

C13H17BrN2O2 (±3 kJ/mol):

C[C@H](CBr)c1ccnc(OC(=O)[C@H]2CCCN2)c1: 0
C[C@H](c1cccc(/C=N/O)c1)N1CC[C@@H](O)[C@H]1Br: 143

C13H13N5O2S2 (±4 kJ/mol):

O=C(Nc1c[nH]nn1)c1csc(SCc2cc(CO)c[nH]2)c1: 0
Cc1ncc2c(NCc3csnn3)cccc2c1S(N)(=O)=O: 29

C11H9NO2 (±1 kJ/mol):

C#C[C@H]1C(=O)OC[C@@H]1c1ccncc1: 0
C#C[C@H]1C(=O)OC[C@H]1c1ccncc1: 3